## Computed proton affinities (gas phase, 298.15 K, ±0.5 kcal/mol)

### C1CC2CCSCC2O1

| ion formed | atom | proton affinity (kcal/mol) |
| --- | --- | --- |
| C1CC2CC[SH+]CC2O1 | S | 207.7 |
| C1CC2CCSCC2[OH+]1 | O | 206.0 |

### C1CC2CCSCCC2O1

| ion formed | atom | proton affinity (kcal/mol) |
| --- | --- | --- |
| C1CC2CCSCCC2[OH+]1 | O | 210.0 |
| C1CC2CC[SH+]CCC2O1 | S | 203.9 |